Calculated deprotonation enthalpies (gas phase, 298.15 K, ±2 kJ/mol)

**CON1CCN(C(=O)O)CC1**

| ion formed | atom | deprotonation enthalpy (kJ/mol) |
| --- | --- | --- |
| CON1CCN(C(=O)[O-])CC1 | O | 1431 |

**CON1CCN(C(N)=O)CC1**

| ion formed | atom | deprotonation enthalpy (kJ/mol) |
| --- | --- | --- |
| CON1CCN(C([NH-])=O)CC1 | N | 1491 |

**CON1CCN(CN)CC1**

| ion formed | atom | deprotonation enthalpy (kJ/mol) |
| --- | --- | --- |
| CON1CCN(C[NH-])CC1 | N | 1623 |

**CON1CCN(CO)CC1**

| ion formed | atom | deprotonation enthalpy (kJ/mol) |
| --- | --- | --- |
| CON1CCN(C[O-])CC1 | O | 1538 |

**CON1CCN(NC(C)=O)CC1**

| ion formed | atom | deprotonation enthalpy (kJ/mol) |
| --- | --- | --- |
| CON1CCN([N-]C(C)=O)CC1 | N | 1473 |
| [CH2-]C(=O)NN1CCN(OC)CC1 | C | 1554 |

**CON1CCN(S)CC1**

| ion formed | atom | deprotonation enthalpy (kJ/mol) |
| --- | --- | --- |
| CON1CCN([S-])CC1 | S | 1466 |